Enthalpies of isomers (calculated, isolated molecules, 298.15 K):

**C17H29ClN2O2S (±0.014 eV)**

{"isomer": "CC[C@H]1CN(CC)[C@H]2CC[C@H]([C@@](O)(/C(Cl)=N\\O)[C@@H]3CCSC3)[C@H]12", "enthalpy_above_the_lowest_of_these_ev": 0.492}
{"isomer": "CC[C@H]1CN(CC)[C@H]2CC[C@H]([C@](O)(/C(Cl)=N/O)[C@@H]3CCSC3)[C@H]12", "enthalpy_above_the_lowest_of_these_ev": 0.287}
{"isomer": "CC[C@H]1CN(CC)[C@H]2CC[C@H]([C@@](O)(/C(Cl)=N/O)[C@H]3CCSC3)[C@@H]12", "enthalpy_above_the_lowest_of_these_ev": 0.000}
{"isomer": "CC[C@H]1CN(CC)[C@H]2CC[C@H]([C@@](O)(/C(Cl)=N\\O)[C@@H]3CCSC3)[C@@H]12", "enthalpy_above_the_lowest_of_these_ev": 0.170}

**C11H16BN3O4S2 (±0.013 eV)**

{"isomer": "C/C(=C(\\CO)c1ncsn1)[C@]1(C=O)CSCN[C@@H]1B(O)O", "enthalpy_above_the_lowest_of_these_ev": 0.078}
{"isomer": "C/C(=C(/CO)c1ncsn1)[C@]1(C=O)CSCN[C@@H]1B(O)O", "enthalpy_above_the_lowest_of_these_ev": 0.000}
{"isomer": "C/C(=C(/CO)c1ncsn1)[C@]1(C=O)CSCN[C@H]1B(O)O", "enthalpy_above_the_lowest_of_these_ev": 0.031}
{"isomer": "C/C(=C(\\CO)c1ncsn1)[C@]1(C=O)CSCN[C@H]1B(O)O", "enthalpy_above_the_lowest_of_these_ev": 0.318}

**C13H18ClN5O4S (±0.015 eV)**

{"isomer": "CC(=O)N[C@]1(Cl)[C@H](CN[C@H]2CNCS2)C[C@H]1OC(=O)c1ncon1", "enthalpy_above_the_lowest_of_these_ev": 0.018}
{"isomer": "CC(=O)N[C@]1(Cl)[C@H](CN[C@H]2CNCS2)C[C@@H]1OC(=O)c1ncon1", "enthalpy_above_the_lowest_of_these_ev": 0.058}
{"isomer": "CC(=O)N[C@]1(Cl)[C@H](CN[C@@H]2CNCS2)C[C@@H]1OC(=O)c1ncon1", "enthalpy_above_the_lowest_of_these_ev": 0.000}
{"isomer": "CC(=O)N[C@]1(Cl)[C@H](CN[C@@H]2CNCS2)C[C@H]1OC(=O)c1ncon1", "enthalpy_above_the_lowest_of_these_ev": 0.085}

**C8H9NO3S (±0.01 eV)**

{"isomer": "CS[C@H]1Cc2oncc2[C@@H]1C(=O)O", "enthalpy_above_the_lowest_of_these_ev": 0.000}
{"isomer": "CS[C@H]1Cc2oncc2[C@H]1C(=O)O", "enthalpy_above_the_lowest_of_these_ev": 0.033}

**C8H8ClN (±0.02 eV)**

{"isomer": "N=C(CCl)c1ccccc1", "enthalpy_above_the_lowest_of_these_ev": 0.147}
{"isomer": "N#CC/C=C/C=C/C=C\\Cl", "enthalpy_above_the_lowest_of_these_ev": 1.528}
{"isomer": "N=CCc1ccc(Cl)cc1", "enthalpy_above_the_lowest_of_these_ev": 0.290}
{"isomer": "C/C(Cl)=C/c1ccncc1", "enthalpy_above_the_lowest_of_these_ev": 0.430}
{"isomer": "N#C/C=C/C=C/C=C/CCl", "enthalpy_above_the_lowest_of_these_ev": 1.466}
{"isomer": "CC(=N)c1ccc(Cl)cc1", "enthalpy_above_the_lowest_of_these_ev": 0.015}
{"isomer": "N=C(Cl)Cc1ccccc1", "enthalpy_above_the_lowest_of_these_ev": 0.000}
{"isomer": "Clc1ccc(N2CC2)cc1", "enthalpy_above_the_lowest_of_these_ev": 1.172}

**C14H16NOP (±0.012 eV)**

{"isomer": "C=C(CO/C=C\\P(C)C)c1ccc(C#N)cc1", "enthalpy_above_the_lowest_of_these_ev": 0.073}
{"isomer": "C=C(CO/C=C/P(C)C)c1ccc(C#N)cc1", "enthalpy_above_the_lowest_of_these_ev": 0.000}

**C11H19N5O2S (±0.04 eV)**

{"isomer": "CC(=O)N(c1cnnc(N)c1)[C@H](S)C[C@@H](CN)CO", "enthalpy_above_the_lowest_of_these_ev": 0.000}
{"isomer": "NN[C@H]1CCO[C@H]2CC[C@@H](CSc3nnno3)C[C@@H]12", "enthalpy_above_the_lowest_of_these_ev": 2.332}

**C13H10N2 (±0.03 eV)**

{"isomer": "C#CCc1cc2nc(C=C)ccc2cn1", "enthalpy_above_the_lowest_of_these_ev": 1.801}
{"isomer": "N#Cc1cccc(Cc2ccccc2)n1", "enthalpy_above_the_lowest_of_these_ev": 0.000}